## Enthalpies of isomers of C5H6FNO3S, computed (isolated molecules, 298.15 K, ±0.2 kcal/mol)

| isomer | enthalpy above the lowest of these (kcal/mol) |
| --- | --- |
| C[S@](=O)[C@@H]1C(=O)NC(=O)[C@@H]1F | 2.7 |
| C[S@](=O)[C@H]1C(=O)NC(=O)[C@H]1F | 1.2 |
| C[S@](=O)[C@@H]1C(=O)NC(=O)[C@H]1F | 0.5 |
| C[S@](=O)[C@H]1C(=O)NC(=O)[C@@H]1F | 0.0 |